Conformers (computed, isolated molecules, atoms numbered as in the SMILES, hydrogens last, ±0.1 kcal/mol):

**C1C[C@@H](NC[C@H]2CC[C@@H]3CCSCC[C@@H]3C2)[C@@H]2CC[C@H]2N1**

conformer	shape	ΔE (kcal/mol)
1	C2-C3-N4-C5 -171°; C3-N4-C5-C6 -180°; N4-C5-C6-C7 64°; N4 on C3 equatorial; C18 on C17 equatorial; C19 on C20 equatorial; C5 on C6 equatorial; C10 on C9 equatorial; C14 on C15 axial	0.00
2	C2-C3-N4-C5 -65°; C3-N4-C5-C6 -173°; N4-C5-C6-C7 61°; N4 on C3 equatorial; C18 on C17 equatorial; C19 on C20 equatorial; C5 on C6 equatorial; C10 on C9 equatorial; C14 on C15 axial	1.39
3	C2-C3-N4-C5 -63°; C3-N4-C5-C6 -67°; N4-C5-C6-C7 -178°; N4 on C3 equatorial; C18 on C17 equatorial; C19 on C20 equatorial; C5 on C6 equatorial; C10 on C9 equatorial; C14 on C15 axial	1.49
4	C2-C3-N4-C5 -179°; C3-N4-C5-C6 177°; N4-C5-C6-C7 178°; N4 on C3 equatorial; C18 on C17 equatorial; C19 on C20 equatorial; C5 on C6 axial; C10 on C9 axial; C14 on C15 equatorial	1.54
5	C2-C3-N4-C5 180°; C3-N4-C5-C6 176°; N4-C5-C6-C7 65°; N4 on C3 equatorial; C18 on C17 equatorial; C19 on C20 equatorial; C5 on C6 axial; C10 on C9 axial; C14 on C15 equatorial	1.97

**C1CC(NC[C@@H]2CCNCC[C@@H]3CCCC[C@@H]32)C1**

conformer	shape	ΔE (kcal/mol)
1	C2-C3-N4-C5 -171°; C3-N4-C5-C6 179°; N4-C5-C6-C7 -143°; C11 on C12 equatorial; C6 on C17 axial	0.00
2	C2-C3-N4-C5 179°; C3-N4-C5-C6 -180°; N4-C5-C6-C7 -175°	0.67
3	C2-C3-N4-C5 76°; C3-N4-C5-C6 -173°; N4-C5-C6-C7 -59°	1.14
4	C2-C3-N4-C5 -70°; C3-N4-C5-C6 -75°; N4-C5-C6-C7 -59°	1.57

**C1CC(NC[C@@H]2CCNCC[C@H]3CCCC[C@@H]32)C1**

conformer	shape	ΔE (kcal/mol)
1	C2-C3-N4-C5 -172°; C3-N4-C5-C6 -59°; N4-C5-C6-C7 -62°; C11 on C12 equatorial; C6 on C17 equatorial	0.00
2	C2-C3-N4-C5 67°; C3-N4-C5-C6 -172°; N4-C5-C6-C7 59°; C11 on C12 equatorial; C6 on C17 equatorial	2.00
3	C2-C3-N4-C5 -179°; C3-N4-C5-C6 177°; N4-C5-C6-C7 53°; C11 on C12 equatorial; C6 on C17 equatorial	2.35
4	C2-C3-N4-C5 76°; C3-N4-C5-C6 -175°; N4-C5-C6-C7 -56°; C11 on C12 equatorial; C6 on C17 equatorial	3.19
5	C2-C3-N4-C5 76°; C3-N4-C5-C6 -179°; N4-C5-C6-C7 -162°; C11 on C12 equatorial; C6 on C17 equatorial	3.52